Vibrations (calculated, gas phase, harmonic):

COc1ccc(/N=C/C=C\C(C)(C)C)cc1, C14H19NO:

Vibrational wavenumbers, cm⁻¹: 27, 41, 46, 70, 102, 133, 189, 192, 216, 225, 252, 260, 275, 282, 298, 302, 376, 378, 402, 407, 430, 458, 476, 519, 562, 582, 648, 668, 731, 758, 775, 781, 820, 847, 867, 917, 949, 949, 951, 962, 969, 990, 1012, 1026, 1056, 1056, 1084, 1125, 1133, 1182, 1183, 1213, 1239, 1247, 1248, 1253, 1284, 1312, 1326, 1329, 1364, 1401, 1403, 1429, 1444, 1452, 1480, 1486, 1490, 1491, 1506, 1510, 1511, 1518, 1523, 1544, 1623, 1634, 1656, 1684, 3020, 3026, 3032, 3035, 3081, 3088, 3104, 3106, 3106, 3112, 3123, 3130, 3137, 3158, 3178, 3183, 3198, 3205, 3221
Zero-point energy: 788 kJ/mol
Entropy at 298.15 K (vibrations below 60 cm^-1 counted as 60): 539.2 J/(mol K)
Rotational constants (GHz): 1.503, 0.179, 0.169

COc1ccc(/N=C\C=C/C(C)(C)C)cc1, C14H19NO:

Vibrational wavenumbers, cm⁻¹: 20, 37, 46, 79, 101, 121, 163, 195, 217, 241, 251, 263, 277, 294, 296, 335, 376, 378, 395, 412, 430, 449, 505, 522, 591, 608, 648, 709, 719, 756, 761, 780, 819, 839, 855, 916, 940, 950, 950, 961, 972, 975, 1010, 1028, 1053, 1057, 1084, 1111, 1122, 1183, 1185, 1213, 1218, 1241, 1247, 1257, 1279, 1316, 1327, 1332, 1388, 1403, 1404, 1434, 1448, 1452, 1479, 1487, 1491, 1492, 1506, 1511, 1512, 1518, 1524, 1543, 1624, 1634, 1658, 1678, 3018, 3027, 3032, 3036, 3085, 3103, 3105, 3106, 3112, 3124, 3130, 3132, 3155, 3156, 3178, 3186, 3194, 3209, 3218
Zero-point energy: 789 kJ/mol
Entropy at 298.15 K (vibrations below 60 cm^-1 counted as 60): 537.7 J/(mol K)
Rotational constants (GHz): 1.328, 0.195, 0.182

COc1ccc(/N=C\C=C\C(C)(C)C)cc1, C14H19NO:

Vibrational wavenumbers, cm⁻¹: 24, 29, 36, 84, 89, 126, 163, 181, 224, 235, 258, 279, 287, 304, 310, 321, 349, 370, 391, 418, 439, 456, 509, 522, 540, 579, 645, 666, 723, 759, 782, 819, 838, 854, 865, 938, 948, 950, 963, 963, 967, 973, 1015, 1028, 1049, 1050, 1084, 1121, 1145, 1183, 1185, 1212, 1219, 1228, 1243, 1277, 1298, 1316, 1326, 1330, 1336, 1398, 1402, 1419, 1430, 1448, 1479, 1486, 1491, 1494, 1506, 1510, 1511, 1518, 1526, 1544, 1624, 1655, 1660, 1692, 3018, 3026, 3027, 3032, 3084, 3102, 3103, 3105, 3108, 3109, 3110, 3112, 3113, 3157, 3184, 3193, 3199, 3208, 3218
Zero-point energy: 788 kJ/mol
Entropy at 298.15 K (vibrations below 60 cm^-1 counted as 60): 538.6 J/(mol K)
Rotational constants (GHz): 0.909, 0.226, 0.199